Reaction energies, computed (gas phase, 298.15 K, ±0.6 kcal/mol):

| reaction | type | ΔH (kcal/mol) | ΔG (kcal/mol) |
| --- | --- | --- | --- |
| COC(N)(CC=O)OC + ClCl = COC(N)(CC=O)OCCl + Cl | chlorination of a saturated carbon | -29.4 | -29.1 |
| COC(N)(CC=O)OC + [H][H] = COC(N)(CCO)OC | hydrogenation of the C=O bond | -18.8 | -9.6 |